Heats of reaction, computed (gas phase, 298.15 K, from a machine-learned potential, ±0.8 kcal/mol)

reaction	ΔH (kcal/mol)	ΔG (kcal/mol)
COC(=O)C1CCC(=O)C(OC(C)=O)C1 + CO ⇌ COC(=O)C1CCC(O)(OC)C(OC(C)=O)C1	-12.1	1.1
COC(=O)C1CCC(=O)C(OC(C)=O)C1 + C#N ⇌ COC(=O)C1CCC(O)(C#N)C(OC(C)=O)C1	-14.6	-2.6
COC(=O)C1CCC(=O)C(OC(C)=O)C1 + [H][H] ⇌ COC(=O)C1CCC(O)C(OC(C)=O)C1	-17.6	-8.8
COC(=O)C1CCC(=O)C(OC(C)=O)C1 + O ⇌ CC(=O)O + COC(=O)C1CCC(=O)C(O)C1	-0.2	-1.3
COC(=O)C1CCC(=O)C(OC(C)=O)C1 + C ⇌ CC + COC(=O)C1CCC(=O)C(OC=O)C1	10.2	10.3
COC(=O)C1CCC(=O)C(OC(C)=O)C1 + ClCl ⇌ CC(=O)OC1CC(C(=O)OCCl)CCC1=O + Cl	-28.2	-27.1
COC(=O)C1CCC(=O)C(OC(C)=O)C1 + O ⇌ COC(=O)C1CCC(O)(O)C(OC(C)=O)C1	-8.9	2.9
COC(=O)C1CCC(=O)C(OC(C)=O)C1 + C ⇌ CC(=O)OC1CC(C)CCC1=O + COC=O	7.7	5.7
COC(=O)C1CCC(=O)C(OC)C1 + NO ⇌ COC(=O)C1CCC(=NO)C(OC)C1 + O	-11.6	-10.4
COC(=O)C1CCC(=O)C(OC)C1 + C#N ⇌ COC(=O)C1CCC(O)(C#N)C(OC)C1	-15.2	-3.8
COC(=O)C1CCC(=O)C(OC)C1 + CN ⇌ CN=C1CCC(C(=O)OC)CC1OC + O	-2.1	-0.9
COC(=O)C1CCC(=O)C(OC)C1 + O ⇌ CO + COC1CC(C(=O)O)CCC1=O	5.3	3.5
COC(=O)C1CCC(=O)C(OC)C1 + C ⇌ COC1CC(C)CCC1=O + COC=O	8.7	6.2
COC(=O)C1CCC(=O)C(OC)C1 + [H][H] ⇌ COC(=O)C1CCC(O)C(OC)C1	-18.1	-9.6
COC(=O)C1CCC(=O)C(OC)C1 + CO ⇌ COC(=O)C1CCC(O)(OC)C(OC)C1	-12.6	0.8
COC(=O)C1CCC(=O)C(OC)C1 + O ⇌ COC(=O)C1CCC(O)(O)C(OC)C1	-9.1	2.5
COC1CC(C(=O)O)CCC1=O ⇌ COC1CCCCC1=O + O=C=O	-5.9	-16.5
COC1CC(C(=O)O)CCC1=O + C#N ⇌ COC1CC(C(=O)O)CCC1(O)C#N	-15.0	-3.2
COC1CC(C(=O)O)CCC1=O + CO ⇌ COC1CC(C(=O)O)CCC1(O)OC	-12.6	1.0
COC1CC(C(=O)O)CCC1=O + [H][H] ⇌ COC1CC(C(=O)O)CCC1O	-18.4	-9.3
COC1CC(C(=O)O)CCC1=O + ClCl ⇌ COC1(Cl)CC(C(=O)O)CCC1=O + Cl	-31.9	-31.1
COC1CC(C(=O)O)CCC1=O + ClCl ⇌ COC1CC(C(=O)O)C(Cl)CC1=O + Cl	-28.0	-26.8
COC1CC(C(=O)O)CCC1=O + CN ⇌ CN=C1CCC(C(=O)O)CC1OC + O	-2.1	-1.0
COC1CC(C(C)(C)C)CCC1=O + CO ⇌ COC1CC(C(C)(C)C)CCC1(O)OC	-12.9	0.7
COC1CC(C(C)(C)C)CCC1=O + CN ⇌ CN=C1CCC(C(C)(C)C)CC1OC + O	0.4	1.9
COC1CC(C(C)(C)C)CCC1=O + O ⇌ COC1CC(C(C)(C)C)CCC1(O)O	-9.6	2.5
COC1CC(C(C)(C)C)CCC1=O + C#N ⇌ COC1CC(C(C)(C)C)CCC1(O)C#N	-15.6	-3.9
COC1CC(C(C)(C)C)CCC1=O + C ⇌ CC(C)C + COC1CC(C)CCC1=O	1.9	-0.2
COC1CC(C(C)(C)C)CCC1=O + NO ⇌ COC1CC(C(C)(C)C)CCC1=NO + O	-12.6	-10.9
COC1CC(C(C)(C)C)CCC1=O + ClCl ⇌ COC1CC(Cl)(C(C)(C)C)CCC1=O + Cl	-31.3	-29.9
COC1CC(C(C)(C)C)CCC1=O + ClCl ⇌ COC1CC(C(C)(C)C)C(Cl)CC1=O + Cl	-29.6	-28.5
COC1CC(C(F)(F)F)CCC1=O + CN ⇌ CN=C1CCC(C(F)(F)F)CC1OC + O	-2.4	-1.3
COC1CC(C(F)(F)F)CCC1=O + ClCl ⇌ COC1C(=O)CCC(C(F)(F)F)C1Cl + Cl	-24.6	-24.0
COC1CC(C(F)(F)F)CCC1=O + C#N ⇌ COC1CC(C(F)(F)F)CCC1(O)C#N	-14.4	-2.8
COC1CC(C(F)(F)F)CCC1=O + NO ⇌ COC1CC(C(F)(F)F)CCC1=NO + O	-13.1	-11.4
COC1CC(C(F)(F)F)CCC1=O + C ⇌ COC1CC(C)CCC1=O + FC(F)F	8.9	7.1
COC1CC(C(F)(F)F)CCC1=O + [H][H] ⇌ COC1CC(C(F)(F)F)CCC1O	-16.8	-7.8
COC1CC(C(F)(F)F)CCC1=O + O ⇌ COC1CC(C(F)(F)F)CCC1(O)O	-9.7	2.4
COC1CC(C(F)(F)F)CCC1=O + CO ⇌ COC1CC(C(F)(F)F)CCC1(O)OC	-13.0	0.6
COC1CC(C)CCC1=O + C#N ⇌ COC1CC(C)CCC1(O)C#N	-13.4	-1.7
COC1CC(C)CCC1=O + NO ⇌ COC1CC(C)CCC1=NO + O	-12.6	-11.1
COC1CC(C)CCC1=O + [H][H] ⇌ COC1CC(C)CCC1O	-18.3	-9.3
COC1CC(C)CCC1=O + ClCl ⇌ COC1CC(C)(Cl)CCC1=O + Cl	-33.0	-31.8
COC1CC(C)CCC1=O + CO ⇌ COC1CC(C)CCC1(O)OC	-12.7	0.9
COC1CC(C)CCC1=O + CN ⇌ CN=C1CCC(C)CC1OC + O	-1.8	-0.7
COC1CC(C)CCC1=O + O ⇌ COC1CC(C)CCC1(O)O	-9.5	2.6
COC1CC(C)CCC1=O + ClCl ⇌ COC1(Cl)CC(C)CCC1=O + Cl	-32.7	-31.7
COC1CC(C2CC2)CCC1=O + [H][H] ⇌ COC1CC(C(C)C)CCC1=O	-35.4	-27.4
COC1CC(C2CC2)CCC1=O + O ⇌ COC1CC(C2CC2)CCC1(O)O	-9.3	2.7
COC1CC(C2CC2)CCC1=O + [H][H] ⇌ CCCC1CCC(=O)C(OC)C1	-35.1	-27.5
COC1CC(C2CC2)CCC1=O + [H][H] ⇌ COC1CC(C2CC2)CCC1O	-18.2	-9.2
COC1CC(C2CC2)CCC1=O + ClCl ⇌ COC1CC(Cl)(C2CC2)CCC1=O + Cl	-32.0	-30.5
COC1CC(C2CC2)CCC1=O + C#N ⇌ COC1CC(C2CC2)CCC1(O)C#N	-15.2	-3.6
COC1CC(C2CC2)CCC1=O + CO ⇌ COC1CC(C2CC2)CCC1(O)OC	-11.3	2.3
COC1CC(C2CC2)CCC1=O + CN ⇌ CN=C1CCC(C2CC2)CC1OC + O	-1.8	-0.6
COC1CC(C=O)CCC1=O + C#N ⇌ COC1CC(C=O)CCC1(O)C#N	-14.9	-3.2
COC1CC(C=O)CCC1=O + OO ⇌ COC1CC(C(=O)O)CCC1=O + O	-88.5	-87.0
COC1CC(C=O)CCC1=O + C#N ⇌ COC1CC(C(O)C#N)CCC1=O	-13.4	-2.2
COC1CC(C=O)CCC1=O + CN ⇌ CN=C1CCC(C=O)CC1OC + O	-2.4	-1.2
COC1CC(C=O)CCC1=O + CN ⇌ CN=CC1CCC(=O)C(OC)C1 + O	-5.0	-3.2
COC1CC(C=O)CCC1=O + ClCl ⇌ COC1C(=O)CCC(C=O)C1Cl + Cl	-28.9	-28.3
COC1CC(C=O)CCC1=O + NO ⇌ COC1CC(C=O)CCC1=NO + O	-13.5	-11.3
COC1CC(C=O)CCC1=O + [H][H] ⇌ COC1CC(CO)CCC1=O	-17.2	-8.4